## Calculated conformers of CCn1nc([Si](C)(C)C)nc1CCCO (gas phase, atoms numbered as in the SMILES, hydrogens last, machine-learned potential, ±0.004 eV)

| conformer | shape | relative energy (eV) |
| --- | --- | --- |
| 1 | C1-C2-N3-N4 82°; N4-C5-Si6-C7 -9°; N10-C11-C12-C13 80°; C11-C12-C13-C14 -48°; C12-C13-C14-O15 -48°; hydrogen bond O15-H···N10 2.06 Å | 0.000 |
| 2 | C1-C2-N3-N4 88°; N4-C5-Si6-C7 11°; N10-C11-C12-C13 56°; C11-C12-C13-C14 -73°; C12-C13-C14-O15 80°; hydrogen bond O15-H···N10 1.87 Å | 0.042 |
| 3 | C1-C2-N3-N4 -1°; N4-C5-Si6-C7 -26°; N10-C11-C12-C13 -82°; C11-C12-C13-C14 48°; C12-C13-C14-O15 49°; hydrogen bond O15-H···N10 2.06 Å | 0.076 |
| 4 | C1-C2-N3-N4 89°; N4-C5-Si6-C7 -9°; N10-C11-C12-C13 65°; C11-C12-C13-C14 58°; C12-C13-C14-O15 57° | 0.083 |
| 5 | C1-C2-N3-N4 86°; N4-C5-Si6-C7 14°; N10-C11-C12-C13 66°; C11-C12-C13-C14 58°; C12-C13-C14-O15 58° | 0.084 |